Electron affinities of radicals (calculated, gas phase, 298.15 K, machine-learned potential, ±1.9 kJ/mol)

radical: anion | electron affinity (kJ/mol)
[C]#CCP(C)(C)=O: [C-]#CCP(C)(C)=O | 329.7
[C]#CCCP(C)(C)=O: [C-]#CCCP(C)(C)=O | 330.5